Enthalpies of homolysis of CBC(C)C (computed, gas phase, 298.15 K, some bonds left out, from a machine-learned potential, ±0.4 kcal/mol):

bond,radicals formed,enthalpy of homolysis (kcal/mol)
C-B,[CH3] (methyl radical) + [BH]C(C)C,104.4
C-B,[BH]C + C[CH]C (isopropyl radical),97.4
C-C,CB[CH]C + [CH3] (methyl radical),76.3
C-H,[CH2]BC(C)C + [H] (hydrogen atom),95.4
B-H,C[B]C(C)C + [H] (hydrogen atom),103.7
C-H,CB[C](C)C + [H] (hydrogen atom),84.2